## Bonds broken and formed (computed, isolated molecules, 298.15 K, bond dissociation enthalpies in kcal/mol, ±0.5 kcal/mol)

O=[N+]([O-])C1CCCCC1 + BrBr → Br + O=[N+]([O-])C1CCCC(Br)C1: ΔH -12.9 kcal/mol
  broken: H-C in O=[N+]([O-])C1CCCCC1 99.2, Br-Br in BrBr 46.0
  formed: H-Br in Br 87.2, C-Br in O=[N+]([O-])C1CCCC(Br)C1 70.9